Calculated conformers (isolated molecules, atoms numbered as in the SMILES, hydrogens last, ±0.4 kJ/mol)

**COC(=O)c1cnc(OC)cn1**

conformer: shape, energy above the lowest (kJ/mol)
- 1: C1-O2-C3-O4 -1°; O2-C3-C5-C6 -179°; N7-C8-O9-C10 1°, 0.00
- 2: C1-O2-C3-O4 0°; O2-C3-C5-C6 -1°; N7-C8-O9-C10 0°, 4.02
- 3: C1-O2-C3-O4 0°; O2-C3-C5-C6 179°; N7-C8-O9-C10 179°, 18.03
- 4: C1-O2-C3-O4 0°; O2-C3-C5-C6 1°; N7-C8-O9-C10 180°, 21.71

**COC(=O)c1cnc([N+](=O)[O-])cn1**

- 1: C1-O2-C3-O4 0°; O2-C3-C5-C6 -180°; N7-C8-N9-O10 -179°, 0.00
- 2: C1-O2-C3-O4 0°; O2-C3-C5-C6 0°; N7-C8-N9-O10 -178°, 4.38

**COc1cnc(-c2ccccc2)cn1**

- 1: C1-O2-C3-C4 -179°; N5-C6-C7-C8 27°, 0.00
- 2: C1-O2-C3-C4 -1°; N5-C6-C7-C8 153°, 16.54

**COc1cnc(C#N)cn1**

- 1: C1-O2-C3-C4 -180°, 0.00
- 2: C1-O2-C3-C4 0°, 18.14

**COc1cnc(C(F)(F)F)cn1**

- 1: C1-O2-C3-C4 -180°; N5-C6-C7-F8 60°, 0.00
- 2: C1-O2-C3-C4 0°; N5-C6-C7-F8 63°, 18.49

**COc1cnc(C(N)=O)cn1**

- 1: C1-O2-C3-C4 -180°; N5-C6-C7-N8 0°; C6-C7-N8-H16 180°, 0.00
- 2: C1-O2-C3-C4 0°; N5-C6-C7-N8 0°; C6-C7-N8-H16 -179°, 18.66
- 3: C1-O2-C3-C4 180°; N5-C6-C7-N8 150°; C6-C7-N8-H16 -173°, 33.01